One bond to hydrogen stretched or pressed, calculated positions (Å) and forces (eV/Å, ±0.009). Atoms in the order of the SMILES, hydrogens last

molecule                                bond     relaxed length (Å)  length (Å)  force on H, away from its neighbour (eV/Å)  energy above the relaxed shape (eV)
O=C1C[C@@H](c2ccncc2)C(=O)O1            C10–H20  1.083               1.299       -4.150                                      0.551
O=C(O)[C@@H](O)/C=C\CF                  O3–H10   0.970               0.853       8.367                                       0.419
NC(=O)/C=C/[C@@H](O)C(F)F               C6–H15   1.098               1.317       -3.707                                      0.503
C=C[C@@H](N/C=C\OC(F)(F)F)c1ccc(Cl)cc1  C5–H24   1.081               0.994       3.897                                       0.154
CCCC(=O)NCC#N                           C7–H19   1.088               1.305       -4.036                                      0.535
O=C1NC(=O)[C@H](B(O)O)[C@@H]1Oc1ccccc1  N3–H18   1.009               1.310       -5.658                                      1.161

O=C1C[C@@H](c2ccncc2)C(=O)O1:

20
positions, forces
O -3.475 -2.255 -0.687 -0.016 -0.015 0.013
C -2.629 -1.424 -0.684 0.020 0.025 -0.022
C -1.650 -1.061 0.406 -0.012 -0.003 0.000
C -1.046 0.265 -0.054 -0.015 0.005 -0.004
C 0.426 0.427 0.190 -0.091 -0.132 -0.161
C 0.900 1.284 1.175 0.047 -0.027 -0.009
C 2.271 1.367 1.396 0.011 0.036 0.029
N 3.175 0.668 0.710 -0.076 -0.009 -0.013
C 2.711 -0.150 -0.240 0.066 -0.176 -0.192
C 1.364 -0.304 -0.535 -1.059 -2.274 -2.720
C -1.418 0.314 -1.530 0.015 0.005 0.009
O -1.000 1.034 -2.377 -0.007 0.020 -0.010
O -2.394 -0.626 -1.792 -0.002 -0.022 0.011
H -2.155 -1.023 1.366 0.001 0.001 0.001
H -0.896 -1.847 0.449 0.013 -0.004 -0.005
H -1.580 1.098 0.408 -0.005 0.007 0.007
H 0.219 1.881 1.766 -0.010 0.002 -0.009
H 2.661 2.029 2.158 -0.013 -0.011 -0.006
H 3.455 -0.705 -0.795 -0.012 0.016 0.017
H 1.002 -1.106 -1.491 1.145 2.555 3.063

O=C(O)[C@@H](O)/C=C\CF:

16
positions, forces
O -0.328 -2.945 -0.566 -0.028 0.077 0.019
C -0.564 -1.799 -0.292 0.080 -0.251 -0.060
O -1.771 -1.267 -0.452 0.177 -7.851 -2.404
C 0.534 -0.889 0.269 -0.023 0.056 0.013
O 1.693 -1.646 0.473 -0.023 -0.037 -0.009
C 0.817 0.238 -0.682 -0.010 0.018 -0.017
C 0.402 1.498 -0.533 0.003 -0.012 -0.008
C -0.422 1.957 0.624 -0.131 -0.040 0.014
F -1.690 1.333 0.597 0.100 0.014 -0.005
H -1.777 -0.452 -0.199 -0.191 8.002 2.442
H 0.169 -0.499 1.226 -0.001 0.005 -0.006
H 1.476 -2.540 0.169 0.013 0.014 0.009
H 1.401 -0.044 -1.549 -0.002 -0.002 0.010
H 0.646 2.227 -1.293 0.004 -0.004 0.000
H 0.024 1.691 1.581 0.015 0.005 0.004
H -0.608 3.026 0.593 0.014 0.005 0.002

NC(=O)/C=C/[C@@H](O)C(F)F:

17
positions, forces
N 3.012 -1.407 0.739 0.015 -0.009 -0.029
C 1.990 -1.276 -0.148 -0.005 0.017 0.028
O 2.042 -1.727 -1.276 0.002 -0.011 -0.019
C 0.814 -0.529 0.380 0.043 0.008 0.051
C -0.261 -0.367 -0.386 -0.257 -0.093 -0.024
C -1.483 0.367 0.050 -2.367 -1.863 0.108
O -1.303 0.875 1.351 -0.116 -0.178 -0.241
C -1.780 1.516 -0.898 -0.325 -0.256 -0.008
F -2.058 1.037 -2.132 0.039 0.050 0.014
F -2.893 2.167 -0.455 0.033 0.038 -0.008
H 2.943 -1.068 1.678 -0.001 0.010 0.020
H 3.828 -1.919 0.457 -0.016 0.002 0.000
H 0.842 -0.129 1.385 0.002 -0.014 -0.005
H -0.262 -0.784 -1.386 -0.001 0.026 0.020
H -2.521 -0.441 -0.012 2.920 2.284 0.093
H -2.117 1.315 1.610 0.006 0.007 -0.025
H -0.968 2.238 -0.966 0.028 -0.019 0.026

C=C[C@@H](N/C=C\OC(F)(F)F)c1ccc(Cl)cc1:

29
positions, forces
C -1.476 -2.629 1.587 0.027 0.031 -0.016
C -0.415 -1.876 1.305 -0.029 -0.004 0.004
C -0.431 -0.777 0.281 0.000 -0.008 -0.019
N -0.135 0.485 0.957 -0.048 -0.022 0.123
C -0.156 1.640 0.194 -1.278 0.360 3.484
C -0.523 2.842 0.636 -0.028 -0.043 0.063
O -0.922 2.966 1.973 0.000 0.004 0.003
C -2.024 3.709 2.174 0.002 0.005 0.016
F -2.244 3.769 3.475 0.005 -0.001 -0.001
F -3.103 3.191 1.587 -0.009 -0.007 -0.011
F -1.889 4.954 1.710 0.002 0.008 -0.004
C 0.589 -1.052 -0.805 0.025 0.025 0.032
C 0.184 -1.569 -2.031 -0.028 -0.011 -0.005
C 1.111 -1.869 -3.022 0.005 0.004 -0.012
C 2.457 -1.644 -2.775 -0.012 -0.009 0.004
Cl 3.620 -2.005 -4.005 0.008 -0.003 -0.006
C 2.886 -1.128 -1.559 0.016 0.010 0.011
C 1.948 -0.834 -0.578 -0.007 0.008 -0.005
H -2.420 -2.476 1.081 -0.002 -0.006 0.005
H -1.425 -3.416 2.325 -0.003 -0.011 0.007
H 0.529 -2.031 1.815 0.005 0.001 0.000
H -1.424 -0.758 -0.185 -0.005 -0.001 0.002
H -0.636 0.582 1.829 0.015 -0.015 -0.011
H 0.187 1.560 -0.736 1.338 -0.314 -3.647
H -0.451 3.753 0.067 0.003 0.009 -0.004
H -0.869 -1.740 -2.218 0.007 0.001 -0.001
H 0.796 -2.266 -3.976 0.003 -0.002 -0.002
H 3.939 -0.957 -1.390 -0.011 -0.002 -0.001
H 2.268 -0.416 0.367 -0.001 -0.006 -0.008

CCCC(=O)NCC#N:

19
positions, forces
C 1.196 -1.227 1.458 -0.012 0.007 0.006
C 2.044 -0.484 0.437 0.010 -0.002 -0.008
C 1.341 0.760 -0.098 -0.019 0.021 0.001
C 0.106 0.382 -0.882 0.035 -0.042 -0.027
O 0.123 -0.443 -1.775 0.069 0.006 0.009
N -1.041 1.050 -0.541 -0.069 -0.147 -0.210
C -2.297 0.680 -1.141 0.581 -1.520 -2.959
C -3.060 -0.261 -0.304 0.129 0.020 -0.228
N -3.654 -0.977 0.382 -0.008 -0.003 0.015
H 1.719 -2.100 1.843 0.003 -0.006 -0.002
H 0.951 -0.585 2.306 0.001 -0.005 0.001
H 0.261 -1.572 1.016 0.001 0.002 0.001
H 2.272 -1.135 -0.405 0.003 -0.006 -0.002
H 2.992 -0.184 0.883 -0.004 0.001 0.005
H 1.996 1.301 -0.782 0.001 -0.006 -0.003
H 1.087 1.438 0.720 0.000 -0.004 -0.007
H -1.049 1.595 0.302 -0.019 0.002 -0.023
H -2.910 1.560 -1.322 0.045 -0.068 -0.130
H -2.029 0.106 -2.282 -0.751 1.748 3.560

O=C1NC(=O)[C@H](B(O)O)[C@@H]1Oc1ccccc1:

27
positions, forces
O -0.065 -1.142 -2.511 0.077 0.065 -0.037
C -0.597 -1.466 -1.484 -0.086 -0.156 -0.258
N -1.554 -2.454 -1.343 -1.595 -2.863 -3.943
C -2.110 -2.527 -0.081 -0.161 -0.217 -0.179
O -2.970 -3.311 0.247 -0.037 -0.007 0.086
C -1.499 -1.442 0.767 0.026 0.035 -0.013
B -2.676 -0.461 1.293 -0.004 -0.003 -0.011
O -3.833 -1.016 1.715 -0.007 0.030 0.007
O -2.525 0.875 1.382 0.011 0.004 -0.005
C -0.339 -0.904 -0.079 -0.005 0.030 0.044
O -0.259 0.507 -0.078 -0.030 -0.048 0.009
C 0.993 1.087 -0.151 -0.002 0.012 0.000
C 1.121 2.325 0.469 0.039 0.021 0.002
C 2.342 2.984 0.431 -0.014 -0.029 -0.019
C 3.432 2.407 -0.215 -0.032 -0.005 0.013
C 3.285 1.174 -0.835 0.037 0.009 -0.005
C 2.063 0.507 -0.817 0.004 -0.025 -0.015
H -1.974 -3.186 -2.345 1.793 3.171 4.330
H -1.130 -1.915 1.681 0.005 -0.010 -0.003
H -3.871 -1.963 1.541 0.000 -0.034 -0.010
H -1.695 1.143 0.975 -0.005 -0.002 0.004
H 0.612 -1.316 0.266 -0.004 -0.005 -0.013
H 0.270 2.758 0.976 -0.002 -0.001 0.003
H 2.443 3.945 0.914 -0.002 0.011 0.008
H 4.383 2.919 -0.240 0.005 0.003 -0.001
H 4.120 0.726 -1.355 -0.015 0.003 0.004
H 1.939 -0.421 -1.355 0.001 0.009 0.002